Proton affinities of CP(C)C(OC(F)(F)F)C(C)(CO)c1ccccn1 (computed, gas phase, 298.15 K, ±3 kJ/mol)

ion formed,atom,proton affinity (kJ/mol)
C[PH+](C)C(OC(F)(F)F)C(C)(CO)c1ccccn1,P,973.2
CP(C)C(OC(F)(F)F)C(C)(CO)c1cccc[nH+]1,N,965.4